Acidities of CN1CCOC(S)C1 (computed, gas phase, 298.15 K, from a machine-learned potential, ±1.9 kJ/mol)

{"ion_formed": "CN1CCOC([S-])C1", "atom": "S", "deprotonation_enthalpy_kj_per_mol": 1462.9}